**Computed bond lengths and angles (gas phase, atoms numbered as in the SMILES, hydrogens last)**

CC(=O)NN1CCN(Cc2ccccc2)CC1

{"bond": "C1-C2", "length_angstrom": 1.505}
{"bond": "C2=O3", "length_angstrom": 1.216}
{"bond": "C2-N4", "length_angstrom": 1.369}
{"bond": "N4-N5", "length_angstrom": 1.394}
{"bond": "N5-C6", "length_angstrom": 1.459}
{"bond": "C6-C7", "length_angstrom": 1.514}
{"bond": "C7-N8", "length_angstrom": 1.455}
{"bond": "N8-C9", "length_angstrom": 1.457}
{"bond": "C9-C10", "length_angstrom": 1.505}
{"bond": "C10:C11", "length_angstrom": 1.396}
{"bond": "C11:C12", "length_angstrom": 1.388}
{"bond": "C12:C13", "length_angstrom": 1.393}
{"bond": "C13:C14", "length_angstrom": 1.389}
{"bond": "C14:C15", "length_angstrom": 1.393}
{"bond": "N8-C16", "length_angstrom": 1.456}
{"bond": "C16-C17", "length_angstrom": 1.514}
{"bond": "C17-N5", "length_angstrom": 1.461}
{"bond": "C15:C10", "length_angstrom": 1.391}
{"bond": "C1-H18", "length_angstrom": 1.089}
{"bond": "C1-H19", "length_angstrom": 1.084}
{"bond": "C1-H20", "length_angstrom": 1.087}
{"bond": "N4-H21", "length_angstrom": 1.014}
{"bond": "C6-H22", "length_angstrom": 1.089}
{"bond": "C6-H23", "length_angstrom": 1.100}
{"bond": "C7-H24", "length_angstrom": 1.102}
{"bond": "C7-H25", "length_angstrom": 1.091}
{"bond": "C9-H26", "length_angstrom": 1.102}
{"bond": "C9-H27", "length_angstrom": 1.092}
{"bond": "C11-H28", "length_angstrom": 1.082}
{"bond": "C12-H29", "length_angstrom": 1.081}
{"bond": "C13-H30", "length_angstrom": 1.081}
{"bond": "C14-H31", "length_angstrom": 1.081}
{"bond": "C15-H32", "length_angstrom": 1.083}
{"bond": "C16-H33", "length_angstrom": 1.103}
{"bond": "C16-H34", "length_angstrom": 1.089}
{"bond": "C17-H35", "length_angstrom": 1.089}
{"bond": "C17-H36", "length_angstrom": 1.100}

{"angle": "C1-C2-O3", "value_degrees": 123.5}
{"angle": "C1-C2-N4", "value_degrees": 116.3}
{"angle": "O3-C2-N4", "value_degrees": 120.2}
{"angle": "C2-N4-N5", "value_degrees": 122.5}
{"angle": "N4-N5-C6", "value_degrees": 110.0}
{"angle": "N4-N5-C17", "value_degrees": 110.8}
{"angle": "C6-N5-C17", "value_degrees": 110.5}
{"angle": "N5-C6-C7", "value_degrees": 109.6}
{"angle": "C6-C7-N8", "value_degrees": 110.4}
{"angle": "C7-N8-C9", "value_degrees": 110.4}
{"angle": "C7-N8-C16", "value_degrees": 109.4}
{"angle": "C9-N8-C16", "value_degrees": 111.2}
{"angle": "N8-C9-C10", "value_degrees": 112.4}
{"angle": "C9-C10-C11", "value_degrees": 120.1}

CC(=O)NN1CCN(OC(C)=O)CC1

{"bond": "C1-C2", "length_angstrom": 1.510}
{"bond": "C2=O3", "length_angstrom": 1.216}
{"bond": "C2-N4", "length_angstrom": 1.364}
{"bond": "N4-N5", "length_angstrom": 1.398}
{"bond": "N5-C6", "length_angstrom": 1.464}
{"bond": "C6-C7", "length_angstrom": 1.516}
{"bond": "C7-N8", "length_angstrom": 1.458}
{"bond": "N8-O9", "length_angstrom": 1.446}
{"bond": "O9-C10", "length_angstrom": 1.358}
{"bond": "C10-C11", "length_angstrom": 1.502}
{"bond": "C10=O12", "length_angstrom": 1.198}
{"bond": "N8-C13", "length_angstrom": 1.461}
{"bond": "C13-C14", "length_angstrom": 1.516}
{"bond": "C14-N5", "length_angstrom": 1.465}
{"bond": "C1-H15", "length_angstrom": 1.088}
{"bond": "C1-H16", "length_angstrom": 1.086}
{"bond": "C1-H17", "length_angstrom": 1.088}
{"bond": "N4-H18", "length_angstrom": 1.003}
{"bond": "C6-H19", "length_angstrom": 1.089}
{"bond": "C6-H20", "length_angstrom": 1.093}
{"bond": "C7-H21", "length_angstrom": 1.088}
{"bond": "C7-H22", "length_angstrom": 1.096}
{"bond": "C11-H23", "length_angstrom": 1.084}
{"bond": "C11-H24", "length_angstrom": 1.089}
{"bond": "C11-H25", "length_angstrom": 1.086}
{"bond": "C13-H26", "length_angstrom": 1.097}
{"bond": "C13-H27", "length_angstrom": 1.087}
{"bond": "C14-H28", "length_angstrom": 1.089}
{"bond": "C14-H29", "length_angstrom": 1.093}

{"angle": "C1-C2-O3", "value_degrees": 122.6}
{"angle": "C1-C2-N4", "value_degrees": 114.4}
{"angle": "O3-C2-N4", "value_degrees": 123.0}
{"angle": "C2-N4-N5", "value_degrees": 125.0}
{"angle": "N4-N5-C6", "value_degrees": 112.5}
{"angle": "N4-N5-C14", "value_degrees": 112.4}
{"angle": "C6-N5-C14", "value_degrees": 110.7}
{"angle": "N5-C6-C7", "value_degrees": 108.3}
{"angle": "C6-C7-N8", "value_degrees": 108.2}
{"angle": "C7-N8-O9", "value_degrees": 103.5}
{"angle": "C7-N8-C13", "value_degrees": 110.0}
{"angle": "O9-N8-C13", "value_degrees": 107.3}
{"angle": "N8-O9-C10", "value_degrees": 113.0}
{"angle": "O9-C10-C11", "value_degrees": 109.3}